Reaction enthalpies from bond strengths, calculated (isolated molecules, 298.15 K, bond dissociation enthalpies in kJ/mol, ±2 kJ/mol)

CC(C)(C)C1CCCC(C2CC2)C1 + BrBr -> CC(C)(C)Br + BrC1CCCC(C2CC2)C1: ΔH -59.6 kJ/mol
  broken: C-C in CC(C)(C)C1CCCC(C2CC2)C1 347.9, Br-Br in BrBr 192.5
  formed: C-Br in CC(C)(C)Br 297.3, C-Br in BrC1CCCC(C2CC2)C1 302.7

CC(C)(C)C1CCCC(C=O)C1 + Cl -> CC(C)(C)C1CC(C=O)CCC1Cl + [H][H]: ΔH 57.8 kJ/mol
  broken: C-H in CC(C)(C)C1CCCC(C=O)C1 412.3, Cl-H in Cl 431.1
  formed: C-Cl in CC(C)(C)C1CC(C=O)CCC1Cl 350.2, H-H in [H][H] 435.4

CC(C)(C)C1CCCC(CN)C1 + [H][H] -> CC1CCCC(C(C)(C)C)C1 + N: ΔH -81.1 kJ/mol
  broken: C-N in CC(C)(C)C1CCCC(CN)C1 358.8, H-H in [H][H] 435.4
  formed: C-H in CC1CCCC(C(C)(C)C)C1 426.7, N-H in N 448.6